Geometry (calculated, isolated molecules, Å, at the energy minimum):

28
C8H14N2O4
N 0.38 0.81 0.95
C 0.01 -1.26 -1.73
C 1.82 0.59 1.05
O 0.44 0.01 -1.22
H 0.86 -2.42 3.86
H 2.22 0.09 0.17
N 2.10 -0.24 2.20
O -1.40 2.86 -1.23
H 0.59 -1.43 -2.62
H -2.03 1.24 0.57
C -1.71 0.50 -0.15
C 1.80 -1.57 2.17
H 2.31 -3.27 3.33
C -1.96 2.04 -1.89
H 0.22 -2.04 -0.99
O -2.22 0.79 -1.45
H -2.28 3.24 -3.61
H -1.98 1.52 -3.95
H -1.05 -1.25 -1.98
C -2.47 2.22 -3.29
H 2.31 1.55 1.19
H -3.54 2.01 -3.32
H 2.45 -1.74 4.23
C 1.87 -2.29 3.49
O 1.49 -2.14 1.13
H -2.13 -0.47 0.11
H 2.12 0.21 3.10
C -0.20 0.44 -0.10

Structure: CO/C(COC(C)=O)=N\CNC(C)=O

22
C6H11NO4
C 0.58 -1.06 2.33
H 1.49 0.73 0.73
C -1.61 1.84 -2.17
H 1.41 -1.40 -0.74
H 0.59 -2.71 3.66
C 1.51 -0.66 -1.54
C 0.12 -2.43 2.73
C -0.16 0.82 -0.66
H -2.18 0.94 -2.44
N -1.09 1.66 -0.83
H 2.36 -0.01 -1.33
O 1.30 -0.34 2.97
O 0.06 -0.71 1.13
H 1.67 -1.17 -2.48
O -2.42 2.99 -2.22
H -2.91 3.02 -1.39
H -0.82 1.98 -2.90
H -0.03 1.36 1.37
H 0.38 -3.14 1.95
H -0.96 -2.43 2.84
O 0.31 0.09 -1.70
C 0.41 0.62 0.71

Structure: CO/C(COC(C)=O)=N\CO

33
C9H19NO3Si
H -4.45 -1.58 1.05
H -2.04 1.01 1.09
O -0.17 1.42 -1.22
O 2.34 0.78 0.19
N 0.02 -0.86 -1.42
H -4.31 -2.18 -0.60
C -1.46 -2.94 0.81
H 2.51 1.05 -1.85
H -4.41 -0.44 -0.29
H -0.54 0.15 1.43
H 3.31 0.67 2.56
H 2.46 -0.64 -1.32
H -0.27 3.43 -1.25
H 4.91 1.33 2.12
C 3.65 0.92 0.47
C 0.50 2.67 -1.36
H 0.95 2.76 -2.35
C -1.63 0.05 1.40
Si -2.14 -1.31 0.22
C -1.43 -0.94 -1.50
C 3.85 1.34 1.89
H -1.89 -0.03 -1.90
H 1.25 2.80 -0.59
C 0.56 0.28 -1.28
H -1.75 -3.76 0.14
C 2.05 0.35 -1.15
C -4.00 -1.38 0.08
H -0.37 -2.91 0.85
O 4.52 0.74 -0.34
H -1.83 -3.18 1.81
H -1.68 -1.77 -2.15
H -1.97 -0.17 2.41
H 3.45 2.34 2.04

Structure: CO/C(COC(C)=O)=N\C[Si](C)(C)C

28
C10H13NO4
C 2.16 0.29 0.24
H 3.17 -2.75 0.89
H -1.84 0.71 3.17
H 5.10 -0.90 0.35
H -2.37 -0.96 3.45
C 1.81 -0.98 0.55
H 1.65 2.28 0.74
O -1.63 -1.38 1.02
O -2.60 0.61 0.60
C -2.51 -0.08 2.84
H 1.61 1.93 -0.99
C 3.04 -1.71 0.65
C 1.37 1.53 -0.00
H 0.81 -1.35 0.70
O 3.51 0.41 0.14
H -0.12 0.01 -3.95
H -0.91 -1.07 -2.79
H -1.73 0.42 -3.34
C 4.03 -0.82 0.39
C -0.77 -0.03 -3.08
O -0.10 0.70 -2.06
C -0.68 0.83 -0.85
C -2.19 -0.39 1.41
H -2.32 -0.53 -1.10
N -0.05 1.26 0.16
H -2.74 1.19 -1.32
H -3.53 0.29 2.92
C -2.15 0.48 -0.74

Structure: CO/C(COC(C)=O)=N\Cc1ccco1

28
C10H13NO3S
H 0.27 2.86 1.10
H -2.31 1.24 -1.23
H -0.50 -1.52 2.17
C -1.61 -0.57 -0.35
S -2.93 -1.20 0.56
H -1.60 1.44 0.37
C -0.78 -1.56 -0.77
O 2.05 -0.33 0.94
N -0.26 1.23 -1.28
H 0.36 -0.83 3.54
C -1.49 0.91 -0.59
O 0.35 0.94 1.67
C 0.48 -1.24 2.54
C 0.73 1.70 -0.64
C 1.07 -0.21 1.63
C 1.86 1.90 -2.68
H -2.91 -3.63 0.81
H 1.90 2.16 1.06
H 1.75 0.85 -2.93
H 2.82 2.28 -3.01
H 0.12 -1.37 -1.34
H 1.13 -2.11 2.56
C 0.86 1.99 0.84
H 1.04 2.45 -3.14
H -0.69 -3.77 -0.59
O 1.85 2.07 -1.26
C -2.36 -2.81 0.37
C -1.21 -2.86 -0.35

Structure: CO/C(COC(C)=O)=N/Cc1cccs1

28
C10H13NO3S
O 0.39 0.71 0.85
C 1.10 -3.69 2.37
H 2.06 -4.12 2.60
H -1.41 -0.13 2.15
C 1.70 1.20 0.53
H 0.00 4.52 -3.81
H 2.13 1.50 1.48
H -2.18 -3.72 1.78
O -0.26 2.10 -1.63
H -0.81 0.18 -2.22
C -1.58 -0.95 1.45
C 0.06 2.64 -2.83
H -1.18 4.34 -2.48
C -0.16 4.12 -2.81
S 0.96 -2.01 2.09
C -0.10 0.67 -1.56
N -1.37 -0.52 0.06
H -2.62 -1.25 1.54
H -0.23 -5.39 2.39
H 0.91 0.41 -1.87
C -1.15 -3.43 1.93
H 2.31 0.42 0.09
O 0.47 1.99 -3.75
H 1.64 2.06 -0.13
H 0.52 4.58 -2.11
C -0.39 0.25 -0.16
C -0.74 -2.13 1.80
C -0.10 -4.33 2.25

Structure: CO/C(COC(C)=O)=N\Cc1cccs1